A distorted molecule: computed positions (Å) and forces (eV/Å, ±0.009); atoms in the order of the SMILES, hydrogens last

**C#C[C@@H]1COC(=O)[C@@H]1COC**

Energy above the relaxed shape: 0.302 eV

Positions:
C1 0.164 -0.761 2.835
C2 0.075 0.095 2.029
C3 -0.080 1.174 1.097
C4 -1.488 1.347 0.512
O5 -1.296 2.005 -0.766
C6 -0.091 1.713 -1.252
O7 0.256 2.075 -2.320
C8 0.752 1.039 -0.201
C9 1.032 -0.384 -0.656
O10 -0.242 -0.997 -0.870
C11 -0.048 -2.318 -1.273
H12 0.256 -1.567 3.577
H13 0.223 2.078 1.536
H14 -1.967 0.338 0.372
H15 -2.132 1.974 1.129
H16 1.745 1.535 -0.108
H17 1.607 -0.374 -1.566
H18 1.555 -0.882 0.113
H19 0.464 -2.351 -2.245
H20 0.462 -2.953 -0.554
H21 -1.041 -2.748 -1.448

Forces:
C1 0.383 -3.129 2.832
C2 -0.407 1.666 -1.329
C3 -0.094 -0.607 -1.740
C4 -0.645 -0.825 -0.007
O5 -1.060 -0.484 0.984
C6 0.313 0.606 1.064
O7 0.544 0.135 -1.583
C8 1.107 -0.434 0.141
C9 -1.592 0.916 -0.052
O10 0.858 0.247 0.350
C11 -1.017 -0.686 -1.128
H12 -0.109 1.005 -0.926
H13 0.296 1.262 0.779
H14 0.459 1.079 -0.065
H15 0.110 -0.003 -0.203
H16 -0.778 -0.111 -0.164
H17 0.266 -0.004 -0.502
H18 0.718 -0.836 0.881
H19 0.177 -0.050 0.240
H20 0.272 0.162 0.288
H21 0.197 0.092 0.142